## Calculated bond dissociation enthalpy by substituent (gas phase, 298.15 K, ±2 kJ/mol)

substituent: molecule, product, bond dissociation enthalpy (kJ/mol)
tert-butyl: CC(C)(C)c1cccc(S)c1, CC(C)(C)c1[c]ccc(S)c1 + [H], 468.6
cyclopropyl: Sc1cccc(C2CC2)c1, Sc1cc[c]c(C2CC2)c1 + [H], 471.9
vinyl: C=Cc1cccc(S)c1, C=Cc1[c]ccc(S)c1 + [H], 472.2
ethyl: CCc1cccc(S)c1, CCc1[c]ccc(S)c1 + [H], 473.7
benzyl: Sc1cccc(Cc2ccccc2)c1, Sc1cc[c]c(Cc2ccccc2)c1 + [H], 474.3
hydroxymethyl: OCc1cccc(S)c1, OCc1[c]ccc(S)c1 + [H], 474.5
methoxycarbonyl: COC(=O)c1cccc(S)c1, COC(=O)c1[c]ccc(S)c1 + [H], 478.6
nitro: O=[N+]([O-])c1cccc(S)c1, O=[N+]([O-])c1[c]ccc(S)c1 + [H], 486.4

amino: NC=C=CCC(N)=O, NC=C=[C]CC(N)=O + [H], 342.7
formyl: NC(=O)CC=C=CC=O, NC(=O)C[C]=C=CC=O + [H], 346.7
dimethylphosphino: CP(C)C=C=CCC(N)=O, CP(C)C=C=[C]CC(N)=O + [H], 361.4
H: C=C=CCC(N)=O, C=C=[C]CC(N)=O + [H], 363.9
methylsulfinyl: CS(=O)C=C=CCC(N)=O, CS(=O)C=C=[C]CC(N)=O + [H], 367.9
tert-butyl: CC(C)(C)C=C=CCC(N)=O, CC(C)(C)C=C=[C]CC(N)=O + [H], 368.2

isopropyl: CC(C)c1nccc(S(C)(=O)=O)n1, CC(C)c1nc[c]c(S(C)(=O)=O)n1 + [H], 490.2
ethyl: CCc1nccc(S(C)(=O)=O)n1, CCc1nc[c]c(S(C)(=O)=O)n1 + [H], 490.3
bromo: CS(=O)(=O)c1ccnc(Br)n1, CS(=O)(=O)c1[c]cnc(Br)n1 + [H], 492.9
nitro: CS(=O)(=O)c1ccnc([N+](=O)[O-])n1, CS(=O)(=O)c1[c]cnc([N+](=O)[O-])n1 + [H], 493.0
mercapto: CS(=O)(=O)c1ccnc(S)n1, CS(=O)(=O)c1[c]cnc(S)n1 + [H], 493.0
acetoxy: CC(=O)Oc1nccc(S(C)(=O)=O)n1, CC(=O)Oc1nc[c]c(S(C)(=O)=O)n1 + [H], 494.5
amino: CS(=O)(=O)c1ccnc(N)n1, CS(=O)(=O)c1[c]cnc(N)n1 + [H], 495.4
fluoro: CS(=O)(=O)c1ccnc(F)n1, CS(=O)(=O)c1[c]cnc(F)n1 + [H], 496.3